**Isomers (computed, gas phase, 298.15 K, ±1.7 kJ/mol)**

**C6H7N3**

isomer: relative enthalpy (kJ/mol)
c1cnc2c(n1)CCN2: 0.0
c1ncc2c(n1)CCN2: 7.2
c1cc2c(cn1)NCN2: 28.5
CCc1[nH]ncc1C#N: 31.3
c1cc2c(nn1)NCC2: 79.9
c1nnc2c(n1)CCC2: 83.1
c1cc2c(nn1)CCN2: 85.5
c1nncc2c1CCN2: 96.4
C=Cc1ncnn1C=C: 115.4
c1nnnc2c1CCC2: 154.0
C#Cc1nc(C)nn1C: 158.0
C#Cn1cncc1CN: 207.7

**C16H17F2N3OS**

FC(F)c1cc(O[C@@H]2CCC[C@H]3CSC[C@@H]32)cc2nncnc12: 0.0
FC(F)c1cc(O[C@@H]2CCC[C@@H]3CSC[C@@H]32)cc2nncnc12: 3.0
FC(F)c1cc(O[C@@H]2CCC[C@H]3CSC[C@H]32)cc2nncnc12: 3.3
FC(F)c1cc(O[C@@H]2CCC[C@@H]3CSC[C@H]32)cc2nncnc12: 22.0

**C9H17NO2**

CC(C)C(=O)CCC(=O)N(C)C: 0.0
CC(C)(C)C(=O)CCC(=O)CN: 16.8
CC(C)(C)N(C(=O)O)C1CCC1: 39.0
CCO[C@@H]1CN[C@H]2COCC[C@H]21: 117.9